Computed electron affinities of radicals (isolated molecules, 298.15 K, machine-learned potential, ±0.5 kcal/mol)

radical	anion	electron affinity (kcal/mol)
NC(=O)CC(=O)[C]1CO1	NC(=O)CC(=O)[C-]1CO1	48.3
NC(=O)[CH]C(=O)C1CO1	NC(=O)[CH-]C(=O)C1CO1	68.7
[NH]C(=O)CC(=O)C1CO1	[NH-]C(=O)CC(=O)C1CO1	76.7